Conformers (calculated, gas phase, atoms numbered as in the SMILES, hydrogens last, ±0.1 kcal/mol)

CCN(C=O)CCOC:

{"conformer": "1", "shape": "C1-C2-N3-C4 -105°; C2-N3-C4-O5 -179°; C2-N3-C6-C7 94°; N3-C6-C7-O8 -65°; C6-C7-O8-C9 177°", "energy_above_the_lowest_kcal_per_mol": 0.00}
{"conformer": "2", "shape": "C1-C2-N3-C4 80°; C2-N3-C4-O5 -2°; C2-N3-C6-C7 71°; N3-C6-C7-O8 -74°; C6-C7-O8-C9 175°", "energy_above_the_lowest_kcal_per_mol": 1.05}
{"conformer": "3", "shape": "C1-C2-N3-C4 -128°; C2-N3-C4-O5 -174°; C2-N3-C6-C7 57°; N3-C6-C7-O8 51°; C6-C7-O8-C9 68°", "energy_above_the_lowest_kcal_per_mol": 1.16}
{"conformer": "4", "shape": "C1-C2-N3-C4 85°; C2-N3-C4-O5 4°; C2-N3-C6-C7 -85°; N3-C6-C7-O8 68°; C6-C7-O8-C9 -176°", "energy_above_the_lowest_kcal_per_mol": 1.23}

CCN(C=O)COC:

{"conformer": "1", "shape": "C1-C2-N3-C4 81°; C2-N3-C4-O5 2°; C2-N3-C6-O7 68°; N3-C6-O7-C8 69°", "energy_above_the_lowest_kcal_per_mol": 0.00}
{"conformer": "2", "shape": "C1-C2-N3-C4 89°; C2-N3-C4-O5 -1°; C2-N3-C6-O7 -69°; N3-C6-O7-C8 -67°", "energy_above_the_lowest_kcal_per_mol": 0.10}
{"conformer": "3", "shape": "C1-C2-N3-C4 107°; C2-N3-C4-O5 177°; C2-N3-C6-O7 -69°; N3-C6-O7-C8 -70°", "energy_above_the_lowest_kcal_per_mol": 0.74}
{"conformer": "4", "shape": "C1-C2-N3-C4 94°; C2-N3-C4-O5 -175°; C2-N3-C6-O7 72°; N3-C6-O7-C8 69°", "energy_above_the_lowest_kcal_per_mol": 0.81}
{"conformer": "5", "shape": "C1-C2-N3-C4 -92°; C2-N3-C4-O5 3°; C2-N3-C6-O7 74°; N3-C6-O7-C8 -175°", "energy_above_the_lowest_kcal_per_mol": 1.71}